Reaction enthalpies from bond strengths, calculated (gas phase, 298.15 K, bond dissociation enthalpies in kJ/mol, ±2 kJ/mol)

OCc1ccc(O)nn1 + chlorine, ClCl -> OCc1cc(Cl)c(O)nn1 + hydrogen chloride, Cl: ΔH -111 kJ/mol
  broken: C-H in OCc1ccc(O)nn1 475, Cl-Cl in chlorine, ClCl 242
  formed: C-Cl in OCc1cc(Cl)c(O)nn1 397, H-Cl in hydrogen chloride, Cl 431

Sc1ccc(Cl)nn1 + hydrogen, [H][H] -> Clc1cccnn1 + hydrogen sulfide, S: ΔH -42 kJ/mol
  broken: C-S in Sc1ccc(Cl)nn1 362, H-H in hydrogen, [H][H] 435
  formed: C-H in Clc1cccnn1 459, S-H in hydrogen sulfide, S 380